Relaxed molecules: calculated positions (Å); atoms in the order of the SMILES, hydrogens last

C1: at (0.803, -2.115, 1.748)
C2: at (1.187, -1.444, 0.662)
C3: at (0.754, -0.052, 0.350)
S4: at (-0.262, -0.003, -1.175)
C5: at (-1.585, -1.050, -0.715)
C6: at (-2.827, -0.951, -1.205)
C7: at (-3.273, 0.101, -2.155)
Cl8: at (-4.795, 0.857, -1.576)
C9: at (1.925, 0.864, 0.111)
C10: at (2.561, 1.530, 1.296)
C11: at (1.755, 2.339, 0.316)
H12: at (1.150, -3.120, 1.940)
H13: at (0.135, -1.669, 2.473)
H14: at (1.851, -1.906, -0.061)
H15: at (0.144, 0.344, 1.165)
H16: at (-1.331, -1.850, -0.032)
H17: at (-3.564, -1.685, -0.907)
H18: at (-2.538, 0.895, -2.248)
H19: at (-3.500, -0.301, -3.140)
H20: at (2.586, 0.550, -0.688)
H21: at (2.124, 1.331, 2.264)
H22: at (3.634, 1.647, 1.295)
H23: at (0.780, 2.682, 0.628)
H24: at (2.283, 3.008, -0.345)

Bonds of each atom but hydrogen, with their lengths:
C1: C2 1.333, H12 1.080, H13 1.082
C2: C1 1.333, C3 1.491, H14 1.085
C3: C2 1.491, S4 1.833, C9 1.506, H15 1.092
S4: C3 1.833, C5 1.749
C5: S4 1.749, C6 1.339, H16 1.082
C6: C5 1.339, C7 1.486, H17 1.082
C7: C6 1.486, Cl8 1.795, H18 1.086, H19 1.088
Cl8: C7 1.795
C9: C3 1.506, C10 1.501, C11 1.499, H20 1.083
C10: C9 1.501, C11 1.505, H21 1.081, H22 1.079
C11: C9 1.499, C10 1.505, H23 1.080, H24 1.079

Double bonds: C1=C2, C5=C6

SMILES: C=C[C@H](S/C=C\CCl)C1CC1


N1: at (-2.589, -0.107, 3.540)
C2: at (-1.709, -0.018, 2.463)
C3: at (-0.914, 1.113, 2.282)
C4: at (0.003, 1.165, 1.242)
C5: at (0.161, 0.102, 0.351)
C6: at (1.137, 0.219, -0.735)
C7: at (1.353, -0.651, -1.731)
C8: at (2.370, -0.412, -2.796)
O9: at (1.769, -0.183, -4.070)
O10: at (1.151, 1.122, -4.011)
C11: at (-0.637, -1.030, 0.546)
C12: at (-1.553, -1.092, 1.581)
H13: at (-3.350, -0.751, 3.406)
H14: at (-2.909, 0.778, 3.894)
H15: at (-1.011, 1.951, 2.960)
H16: at (0.612, 2.052, 1.118)
H17: at (1.744, 1.119, -0.715)
H18: at (0.764, -1.557, -1.819)
H19: at (3.015, 0.431, -2.545)
H20: at (2.983, -1.297, -2.971)
H21: at (0.306, 0.912, -3.593)
H22: at (-0.541, -1.881, -0.113)
H23: at (-2.155, -1.982, 1.716)

Bonds of each atom but hydrogen, with their lengths:
N1: C2 1.394, H13 1.006, H14 1.005
C2: N1 1.394, C3 1.394, C12 1.398
C3: C2 1.394, C4 1.388, H15 1.082
C4: C3 1.388, C5 1.396, H16 1.083
C5: C4 1.396, C6 1.465, C11 1.399
C6: C5 1.465, C7 1.340, H17 1.086
C7: C6 1.340, C8 1.492, H18 1.084
C8: C7 1.492, O9 1.427, H19 1.091, H20 1.091
O9: C8 1.427, O10 1.445
O10: O9 1.445, H21 0.966
C11: C5 1.399, C12 1.384, H22 1.081
C12: C2 1.398, C11 1.384, H23 1.083

Double bond: C6=C7
Aromatic bonds: C2:C3, C2:C12, C3:C4, C4:C5, C5:C11, C11:C12

SMILES: Nc1ccc(/C=C/COO)cc1


C1: at (-1.542, -1.544, -0.596)
C2: at (-1.726, -0.393, 0.393)
C3: at (-3.200, -0.134, 0.573)
O4: at (-3.742, 0.930, 0.400)
C5: at (-0.977, 0.875, -0.013)
C6: at (0.514, 0.674, -0.022)
C7: at (1.221, 0.617, 1.179)
C8: at (2.594, 0.399, 1.191)
C9: at (3.284, 0.235, -0.007)
C10: at (2.591, 0.294, -1.210)
C11: at (1.216, 0.510, -1.215)
H12: at (-1.881, -1.249, -1.590)
H13: at (-2.111, -2.421, -0.289)
H14: at (-0.494, -1.824, -0.663)
H15: at (-1.361, -0.731, 1.371)
H16: at (-3.792, -1.019, 0.878)
H17: at (-1.243, 1.675, 0.678)
H18: at (-1.322, 1.188, -0.999)
H19: at (0.693, 0.754, 2.115)
H20: at (3.125, 0.362, 2.131)
H21: at (4.351, 0.069, -0.001)
H22: at (3.119, 0.173, -2.145)
H23: at (0.682, 0.558, -2.156)

Bonds of each atom but hydrogen, with their lengths:
C1: C2 1.529, H12 1.091, H13 1.090, H14 1.087
C2: C1 1.529, C3 1.507, C5 1.528, H15 1.097
C3: C2 1.507, O4 1.207, H16 1.108
O4: C3 1.207
C5: C2 1.528, C6 1.505, H17 1.090, H18 1.090
C6: C5 1.505, C7 1.395, C11 1.394
C7: C6 1.395, C8 1.390, H19 1.083
C8: C7 1.390, C9 1.392, H20 1.080
C9: C8 1.392, C10 1.390, H21 1.080
C10: C9 1.390, C11 1.392, H22 1.081
C11: C6 1.394, C10 1.392, H23 1.083

Double bond: C3=O4
Aromatic bonds: C6:C7, C6:C11, C7:C8, C8:C9, C9:C10, C10:C11

SMILES: C[C@H](C=O)Cc1ccccc1


C1: at (0.990, 2.214, -0.270)
N2: at (-0.221, 1.433, -0.180)
C3: at (-0.758, 0.882, -1.295)
C4: at (-0.256, 0.933, -2.546)
C5: at (-0.995, 0.229, -3.603)
N6: at (-0.432, 0.305, -4.849)
O7: at (-2.021, -0.407, -3.411)
C8: at (-0.944, 1.441, 1.058)
O9: at (-0.179, 0.955, 2.138)
C10: at (0.115, -0.384, 2.185)
C11: at (-0.377, -1.337, 1.301)
C12: at (-0.026, -2.675, 1.481)
C13: at (0.805, -3.063, 2.521)
C14: at (1.296, -2.096, 3.396)
C15: at (0.957, -0.763, 3.230)
H16: at (1.796, 1.613, -0.691)
H17: at (0.844, 3.093, -0.903)
H18: at (1.282, 2.527, 0.728)
H19: at (-1.689, 0.343, -1.158)
H20: at (0.660, 1.453, -2.785)
H21: at (0.278, 0.983, -5.046)
H22: at (-0.984, -0.041, -5.613)
H23: at (-1.862, 0.868, 0.925)
H24: at (-1.193, 2.458, 1.362)
H25: at (-1.015, -1.071, 0.474)
H26: at (-0.410, -3.411, 0.789)
H27: at (1.069, -4.102, 2.649)
H28: at (1.945, -2.382, 4.212)
H29: at (1.325, -0.001, 3.901)

Bonds of each atom but hydrogen, with their lengths:
C1: N2 1.444, H16 1.090, H17 1.093, H18 1.086
N2: C1 1.444, C3 1.355, C8 1.434
C3: N2 1.355, C4 1.349, H19 1.084
C4: C3 1.349, C5 1.469, H20 1.080
C5: C4 1.469, N6 1.369, O7 1.222
N6: C5 1.369, H21 1.001, H22 1.004
O7: C5 1.222
C8: N2 1.434, O9 1.410, H23 1.090, H24 1.090
O9: C8 1.410, C10 1.372
C10: O9 1.372, C11 1.390, C15 1.394
C11: C10 1.390, C12 1.395, H25 1.078
C12: C11 1.395, C13 1.387, H26 1.081
C13: C12 1.387, C14 1.393, H27 1.080
C14: C13 1.393, C15 1.385, H28 1.081
C15: C10 1.394, C14 1.385, H29 1.080

Double bonds: C3=C4, C5=O7
Aromatic bonds: C10:C11, C10:C15, C11:C12, C12:C13, C13:C14, C14:C15

SMILES: CN(/C=C/C(N)=O)COc1ccccc1


C1: at (2.321, -0.461, 1.250)
C2: at (1.123, -0.022, 1.624)
C3: at (0.348, 1.006, 0.857)
C4: at (0.506, 2.403, 1.462)
C5: at (1.878, 2.883, 1.319)
N6: at (2.968, 3.238, 1.175)
O7: at (-1.054, 0.764, 0.915)
C8: at (-1.534, -0.265, 0.182)
C9: at (-0.848, -1.117, -0.584)
S10: at (-1.774, -2.396, -1.387)
C11: at (-1.400, -1.889, -3.071)
O12: at (-3.209, -2.105, -1.168)
H13: at (2.879, -1.158, 1.857)
H14: at (2.783, -0.122, 0.331)
H15: at (0.666, -0.354, 2.550)
H16: at (0.671, 1.028, -0.188)
H17: at (0.237, 2.381, 2.518)
H18: at (-0.169, 3.091, 0.955)
H19: at (-2.609, -0.351, 0.262)
H20: at (0.225, -1.154, -0.684)
H21: at (-0.323, -1.927, -3.227)
H22: at (-1.900, -2.592, -3.733)
H23: at (-1.783, -0.882, -3.214)

Bonds of each atom but hydrogen, with their lengths:
C1: C2 1.330, H13 1.080, H14 1.083
C2: C1 1.330, C3 1.499, H15 1.085
C3: C2 1.499, C4 1.531, O7 1.424, H16 1.094
C4: C3 1.531, C5 1.461, H17 1.090, H18 1.089
C5: C4 1.461, N6 1.155
N6: C5 1.155
O7: C3 1.424, C8 1.351
C8: O7 1.351, C9 1.335, H19 1.081
C9: C8 1.335, S10 1.771, H20 1.078
S10: C9 1.771, C11 1.798, O12 1.480
C11: S10 1.798, H21 1.089, H22 1.087, H23 1.087
O12: S10 1.480

Double bonds: C1=C2, C8=C9, S10=O12
Triple bond: C5#N6

SMILES: C=C[C@H](CC#N)O/C=C/[S@](C)=O


N1: at (-0.516, -4.390, 1.653)
C2: at (-0.329, -3.056, 1.443)
O3: at (-1.217, -2.248, 1.661)
C4: at (1.031, -2.710, 0.962)
C5: at (1.454, -1.474, 0.663)
C6: at (0.693, -0.224, 0.725)
C7: at (1.430, 1.035, 1.095)
C8: at (1.011, 0.830, -0.330)
C9: at (-0.085, 1.621, -0.926)
C10: at (-1.201, 2.036, -0.200)
C11: at (-2.184, 2.781, -0.835)
N12: at (-2.143, 3.138, -2.121)
C13: at (-1.074, 2.737, -2.812)
C14: at (-0.036, 1.989, -2.268)
H15: at (0.164, -5.069, 1.374)
H16: at (-1.437, -4.696, 1.907)
H17: at (1.732, -3.529, 0.855)
H18: at (2.483, -1.372, 0.331)
H19: at (-0.338, -0.306, 1.027)
H20: at (2.482, 0.954, 1.322)
H21: at (0.888, 1.770, 1.671)
H22: at (1.801, 0.568, -1.022)
H23: at (-1.320, 1.783, 0.845)
H24: at (-3.055, 3.109, -0.281)
H25: at (-1.045, 3.026, -3.854)
H26: at (0.803, 1.700, -2.886)

Bonds of each atom but hydrogen, with their lengths:
N1: C2 1.363, H15 1.001, H16 1.003
C2: N1 1.363, O3 1.220, C4 1.483
O3: C2 1.220
C4: C2 1.483, C5 1.340, H17 1.083
C5: C4 1.340, C6 1.465, H18 1.086
C6: C5 1.465, C7 1.505, C8 1.525, H19 1.077
C7: C6 1.505, C8 1.499, H20 1.079, H21 1.080
C8: C6 1.525, C7 1.499, C9 1.477, H22 1.082
C9: C8 1.477, C10 1.395, C14 1.392
C10: C9 1.395, C11 1.387, H23 1.082
C11: C10 1.387, N12 1.335, H24 1.083
N12: C11 1.335, C13 1.335
C13: N12 1.335, C14 1.390, H25 1.082
C14: C9 1.392, C13 1.390, H26 1.081

Double bonds: C2=O3, C4=C5
Aromatic bonds: C9:C10, C9:C14, C10:C11, C11:N12, N12:C13, C13:C14

SMILES: NC(=O)/C=C\[C@H]1C[C@@H]1c1ccncc1